# Calculated conformers (isolated molecules, atoms numbered as in the SMILES, hydrogens last, ±0.004 eV)

## CN(c1cccc(CCO)c1)[C@H]1CCC[C@H]2CNCS[C@H]21

conformer	shape	energy above the lowest (eV)
1	C1-N2-C3-C4 -164°; C6-C7-C8-C9 -95°; C7-C8-C9-O10 62°; C8-C9-O10-H32 -53°; C1-N2-C12-C13 -50°	0.000
2	C1-N2-C3-C4 19°; C6-C7-C8-C9 -92°; C7-C8-C9-O10 -177°; C8-C9-O10-H32 -64°; C1-N2-C12-C13 -51°	0.052
3	C1-N2-C3-C4 21°; C6-C7-C8-C9 -112°; C7-C8-C9-O10 -73°; C8-C9-O10-H32 -74°; C1-N2-C12-C13 -51°	0.058
4	C1-N2-C3-C4 -65°; C6-C7-C8-C9 -83°; C7-C8-C9-O10 -62°; C8-C9-O10-H32 57°; C1-N2-C12-C13 -179°	0.059
5	C1-N2-C3-C4 -117°; C6-C7-C8-C9 87°; C7-C8-C9-O10 -178°; C8-C9-O10-H32 -64°; C1-N2-C12-C13 57°	0.086

## CN(c1cccc(CCO)c1)[C@H]1CCC[C@@H]2CNCS[C@@H]21

conformer	shape	energy above the lowest (eV)
1	C1-N2-C3-C4 172°; C6-C7-C8-C9 90°; C7-C8-C9-O10 63°; C8-C9-O10-H32 -57°; C1-N2-C12-C13 -74°	0.000
2	C1-N2-C3-C4 -1°; C6-C7-C8-C9 -94°; C7-C8-C9-O10 62°; C8-C9-O10-H32 -52°; C1-N2-C12-C13 -73°	0.037
3	C1-N2-C3-C4 172°; C6-C7-C8-C9 -97°; C7-C8-C9-O10 62°; C8-C9-O10-H32 -54°; C1-N2-C12-C13 -74°	0.046
4	C1-N2-C3-C4 174°; C6-C7-C8-C9 105°; C7-C8-C9-O10 72°; C8-C9-O10-H32 -160°; C1-N2-C12-C13 -74°	0.137
5	C1-N2-C3-C4 -67°; C6-C7-C8-C9 -106°; C7-C8-C9-O10 -178°; C8-C9-O10-H32 -64°; C1-N2-C12-C13 45°	0.164

## CN(c1cccc(CCO)c1)c1nc(/C=N/O)nc2cnccc12

conformer	shape	energy above the lowest (eV)
1	C1-N2-C3-C4 -70°; C6-C7-C8-C9 95°; C7-C8-C9-O10 -62°; C8-C9-O10-H35 61°; C1-N2-C12-N13 -5°	0.000
2	C1-N2-C3-C4 105°; C6-C7-C8-C9 91°; C7-C8-C9-O10 -63°; C8-C9-O10-H35 60°; C1-N2-C12-N13 -4°	0.012
3	C1-N2-C3-C4 107°; C6-C7-C8-C9 -93°; C7-C8-C9-O10 -180°; C8-C9-O10-H35 -179°; C1-N2-C12-N13 -5°	0.050
4	C1-N2-C3-C4 -72°; C6-C7-C8-C9 20°; C7-C8-C9-O10 -71°; C8-C9-O10-H35 -64°; C1-N2-C12-N13 -4°	0.087